**Reaction thermochemistry, computed (gas phase, 298.15 K, from a machine-learned potential, ±0.8 kcal/mol)**

reaction	heat of reaction (kcal/mol)
CC(C)(C)C1CC(=O)N(C(C)(C)C)C1 + ClCl → CC(C)(C)N1CC(Cl)(C(C)(C)C)CC1=O + Cl	-30.4
CC(C)(C)C1CC(=O)N(C(N)=O)C1 + ClCl → CC(C)(C)C1CC(=O)N(C(N)=O)C1Cl + Cl	-30.7
CC(C)(C)C1CC(=O)N(C=O)C1 + C → CC + CC(C)C1CC(=O)N(C=O)C1	3.7
CC(C)(C)C1CC(=O)N(CO)C1 + ClCl → CC(C)(C)C1(Cl)CC(=O)N(CO)C1 + Cl	-29.9